# Bonds broken and formed (calculated, isolated molecules, 298.15 K, bond dissociation enthalpies in kJ/mol, ±2 kJ/mol)

O=[N+]([O-])N1CCC(F)CC1 + O (water) -> ON1CCC(F)CC1 + O=[NH+][O-]: ΔH 144 kJ/mol
  broken: N-N in O=[N+]([O-])N1CCC(F)CC1 204, O-H in O (water) 496
  formed: N-O in ON1CCC(F)CC1 262, N-H in O=[NH+][O-] 294

CC(C)(C)c1cccc(NCO)c1 + ClCl (chlorine) -> Cl (hydrogen chloride) + CC(C)(C)c1cccc(NC(O)Cl)c1: ΔH -139 kJ/mol
  broken: H-C in CC(C)(C)c1cccc(NCO)c1 393, Cl-Cl in ClCl (chlorine) 242
  formed: H-Cl in Cl (hydrogen chloride) 431, C-Cl in CC(C)(C)c1cccc(NC(O)Cl)c1 343